Geometry and vibrations, computed (gas phase, Å, at the energy minimum):

C[C@@H]1OC[C@@H]([C@@H](C)Nc2nc3c([nH]2)C[C@H](OC(F)(F)F)N3)S1, C12H17F3N4O2S

Frequencies (harmonic, cm-1): 20, 20, 27, 43, 52, 64, 74, 116, 140, 167, 179, 197, 227, 246, 252, 262, 289, 300, 320, 325, 357, 371, 422, 442, 452, 459, 482, 515, 549, 562, 587, 606, 627, 631, 641, 670, 699, 706, 725, 741, 758, 791, 817, 841, 853, 870, 897, 941, 956, 986, 1001, 1018, 1028, 1033, 1051, 1062, 1082, 1116, 1122, 1132, 1147, 1165, 1175, 1186, 1194, 1222, 1240, 1263, 1266, 1283, 1289, 1320, 1324, 1333, 1341, 1360, 1366, 1372, 1393, 1409, 1412, 1424, 1427, 1444, 1481, 1489, 1491, 1494, 1494, 1506, 1516, 1538, 1606, 1668, 3029, 3031, 3042, 3042, 3065, 3082, 3100, 3105, 3114, 3119, 3124, 3132, 3134, 3147, 3544, 3570, 3659
Zero-point energy: 192.4 kcal/mol
Entropy at 298.15 K (vibrations below 60 cm^-1 counted as 60): 625.1 J/(mol K)
Rotational constants (GHz): 0.848, 0.083, 0.082

39
C12H17F3N4O2S
H -4.0561 -1.8165 -2.7402
H 3.5460 -0.9776 1.7082
H 1.2149 5.0909 3.0687
H 2.8098 5.4942 2.4066
O 3.2213 3.0687 1.2841
F -4.8284 -4.2721 -2.7136
H -3.7089 -3.2670 -0.4603
S 0.8462 2.3189 2.1276
H -4.0173 -1.5248 -0.3285
C 2.3238 3.4118 2.3134
C 1.4802 1.6070 0.5819
N -2.0673 -1.2065 -2.4371
H 2.9675 0.3869 2.6755
C -1.2709 -1.3429 -1.2841
N 0.9861 -0.7263 1.2381
F -4.1183 -3.4083 -4.5437
C -1.9108 -1.9889 -0.2902
C 3.2244 0.0611 1.6663
N -1.1725 -1.6852 0.8568
H 3.2550 2.1938 -0.5378
H 0.6568 1.5719 -0.1299
C 2.5165 2.6277 0.1353
H 2.2828 -0.1710 -0.2519
N -0.1209 -0.7115 -0.8854
C -3.7220 -4.0741 -3.4480
H 2.8201 3.1700 3.2520
C -3.1532 -2.1345 -2.2280
H -1.6058 -1.3226 -3.3277
C -3.3165 -2.2802 -0.6949
C 1.9257 4.8716 2.2730
F -3.2630 -5.2522 -3.8292
H 1.4554 5.1135 1.3217
H -1.1626 -2.2171 1.7082
H 0.7089 -0.5040 2.1851
C 2.0216 0.1786 0.7487
O -2.7654 -3.4351 -2.7760
C -0.0769 -0.9920 0.4044
H 2.0258 3.4652 -0.3669
H 4.0481 0.6787 1.3179

C[C@@H]1OC[C@H]([C@@H](C)Nc2nc3c([nH]2)C[C@@H](OC(F)(F)F)N3)S1, C12H17F3N4O2S

Frequencies (harmonic, cm-1): 19, 26, 30, 41, 51, 66, 90, 105, 131, 164, 187, 200, 230, 240, 247, 264, 268, 291, 294, 337, 356, 369, 403, 438, 447, 485, 489, 509, 521, 527, 576, 596, 617, 624, 660, 667, 680, 705, 717, 744, 752, 791, 812, 844, 865, 881, 906, 942, 949, 1004, 1005, 1015, 1024, 1036, 1052, 1079, 1087, 1101, 1129, 1134, 1143, 1158, 1171, 1186, 1206, 1207, 1239, 1264, 1279, 1282, 1293, 1320, 1326, 1336, 1339, 1361, 1373, 1391, 1395, 1404, 1411, 1419, 1422, 1444, 1484, 1492, 1493, 1495, 1496, 1509, 1513, 1560, 1619, 1669, 2997, 3025, 3028, 3029, 3039, 3047, 3090, 3110, 3117, 3117, 3131, 3134, 3137, 3143, 3562, 3589, 3665
Zero-point energy: 192.3 kcal/mol
Entropy at 298.15 K (vibrations below 60 cm^-1 counted as 60): 626.4 J/(mol K)
Rotational constants (GHz): 0.720, 0.088, 0.086

39
C12H17F3N4O2S
H -3.9509 1.2363 -0.1167
H -1.3312 -4.6882 2.5323
C -3.0521 1.0342 0.4675
N 2.0106 2.9910 -0.8620
C -3.1306 -1.4093 -0.1828
N -1.0548 -0.3851 0.6111
H -0.8687 -1.3575 0.8061
F 5.6068 3.6300 -2.1809
H -3.3371 0.8122 1.4953
H -2.6964 -4.0031 3.4247
H -2.4246 1.9220 0.4563
C 3.4124 2.7015 -0.6698
C 3.4847 1.6036 0.4169
H 1.5217 -0.8215 1.2080
H -1.3507 -2.9590 2.9537
H 4.3738 0.9972 0.2596
O 4.0145 2.1063 -1.8651
H 3.5428 2.0710 1.4040
C 4.5631 2.9760 -2.7110
O -1.6943 -3.2339 0.3474
N 0.0305 1.4564 -0.4561
H -3.2855 -4.3319 1.0252
F 4.9878 2.3264 -3.7798
C 2.1627 0.9572 0.1745
C -2.6513 -3.5008 1.3455
C -2.3695 -2.6145 -0.7391
C 0.0427 0.3742 0.3051
C 1.3564 1.7986 -0.5021
H -3.0611 -3.3254 -1.1990
F 3.6996 3.9255 -3.1153
N 1.2866 0.0612 0.7928
H -4.0049 -1.2036 -0.7989
H 1.7843 3.3992 -1.7562
H -2.0305 0.1127 -1.1634
C -2.2877 -0.1359 -0.1266
C -1.9605 -3.8068 2.6472
H -1.6128 -2.3179 -1.4631
H 3.9811 3.5953 -0.4320
S -3.7068 -1.9936 1.4467